Reaction enthalpies from bond strengths, computed (gas phase, 298.15 K, bond dissociation enthalpies in kJ/mol, ±2 kJ/mol)

CCc1cccc(CCF)c1 + OO (hydrogen peroxide) → O (water) + OCCc1cccc(CCF)c1
Broken: H-C in CCc1cccc(CCF)c1 426, O-O in OO (hydrogen peroxide) 210
Formed: H-O in O (water) 496, C-O in OCCc1cccc(CCF)c1 400
ΔH = 636 - 896 = -260 kJ/mol

CCc1cccc(CCOC(C)=O)c1 + Cl (hydrogen chloride) → CC(=O)Cl (acetyl chloride) + CCc1cccc(CCO)c1
Broken: C-O in CCc1cccc(CCOC(C)=O)c1 419, Cl-H in Cl (hydrogen chloride) 431
Formed: C-Cl in CC(=O)Cl (acetyl chloride) 352, O-H in CCc1cccc(CCO)c1 443
ΔH = 850 - 795 = 55 kJ/mol

CCc1cccc(CCSC)c1 + C (methane) → CCSC + CCc1cccc(C)c1
Broken: C-C in CCc1cccc(CCSC)c1 294, C-H in C (methane) 438
Formed: C-C in CCSC 342, C-H in CCc1cccc(C)c1 374
ΔH = 732 - 716 = 16 kJ/mol

CCc1cccc(CCc2ccccc2)c1 + O (water) → CCc1cccc(C(O)Cc2ccccc2)c1 + [H][H] (hydrogen)
Broken: C-H in CCc1cccc(CCc2ccccc2)c1 380, O-H in O (water) 496
Formed: C-O in CCc1cccc(C(O)Cc2ccccc2)c1 363, H-H in [H][H] (hydrogen) 435
ΔH = 876 - 798 = 78 kJ/mol